## Bond strengths of C=CC(c1nc(N)ns1)n1ccc([Si](C)(C)C[N+](=O)[O-])n1, calculated (isolated molecules, 298.15 K, some bonds left out, ±3 kJ/mol)

bond	radicals formed	bond dissociation enthalpy (kJ/mol)
C-C	vinyl radical ([CH]=C) + C[Si](C)(C[N+](=O)[O-])c1ccn([CH]c2nc(N)ns2)n1	338.9
C-C	C=C[CH]n1ccc([Si](C)(C)C[N+](=O)[O-])n1 + Nc1n[c]sn1	356.3
C-N	C=CC(c1n[c]ns1)n1ccc([Si](C)(C)C[N+](=O)[O-])n1 + amino radical ([NH2])	465.8
C-N	C=C[CH]c1nc(N)ns1 + C[Si](C)(C[N+](=O)[O-])C1=N[N]C=C1	302.7
C-Si	C=CC(c1nc(N)ns1)n1cc[c]n1 + C[Si](C)C[N+](=O)[O-]	463.3
C-Si	C=CC(c1nc(N)ns1)n1ccc([Si](C)C[N+](=O)[O-])n1 + methyl radical ([CH3])	387.8
C-Si	C=CC(c1nc(N)ns1)n1ccc([Si](C)C)n1 + [CH2][N+](=O)[O-]	385.6
C-H	[CH]=CC(c1nc(N)ns1)n1ccc([Si](C)(C)C[N+](=O)[O-])n1 + hydrogen atom ([H])	466.9
C-H	C=[C]C(c1nc(N)ns1)n1ccc([Si](C)(C)C[N+](=O)[O-])n1 + hydrogen atom ([H])	461.7
C-H	C=C[C](c1nc(N)ns1)n1ccc([Si](C)(C)C[N+](=O)[O-])n1 + hydrogen atom ([H])	324.9
N-H	C=CC(c1nc([NH])ns1)n1ccc([Si](C)(C)C[N+](=O)[O-])n1 + hydrogen atom ([H])	409.0
C-H	C=CC(c1nc(N)ns1)n1[c]cc([Si](C)(C)C[N+](=O)[O-])n1 + hydrogen atom ([H])	501.6
C-H	C=CC(c1nc(N)ns1)n1c[c]c([Si](C)(C)C[N+](=O)[O-])n1 + hydrogen atom ([H])	503.5
C-H	[CH2][Si](C)(C[N+](=O)[O-])c1ccn(C(C=C)c2nc(N)ns2)n1 + hydrogen atom ([H])	427.2
C-H	C=CC(c1nc(N)ns1)n1ccc([Si](C)(C)[CH][N+](=O)[O-])n1 + hydrogen atom ([H])	406.9